Computed bonds broken and formed (gas phase, 298.15 K, bond dissociation enthalpies in kcal/mol, ±0.4 kcal/mol)

difluoromethyloxirane (FC(F)C1CO1) + hydrogen chloride (Cl) → FC(F)C1(Cl)CO1 + hydrogen ([H][H]); broken C-H in difluoromethyloxirane (FC(F)C1CO1) 105.0, Cl-H in hydrogen chloride (Cl) 103.0; formed C-Cl in FC(F)C1(Cl)CO1 88.3, H-H in hydrogen ([H][H]) 104.1; ΔH 208.0 - 192.4 = 15.6 kcal/mol

fluorooxirane (FC1CO1) + methane (C) → methyloxirane (CC1CO1) + hydrogen fluoride (F); broken C-F in fluorooxirane (FC1CO1) 122.3, C-H in methane (C) 104.7; formed C-C in methyloxirane (CC1CO1) 96.7, F-H in hydrogen fluoride (F) 136.3; ΔH 227.0 - 233.0 = -6.0 kcal/mol

fluoromethyloxirane (FCC1CO1) + water (O) → hydroxyoxirane (OC1CO1) + fluoromethane (CF); broken C-C in fluoromethyloxirane (FCC1CO1) 96.4, O-H in water (O) 118.6; formed C-O in hydroxyoxirane (OC1CO1) 105.5, C-H in fluoromethane (CF) 101.0; ΔH 215.0 - 206.5 = 8.5 kcal/mol

cyanooxirane (N#CC1CO1) + water (O) → N#CO + ethylene oxide (C1CO1); broken C-C in cyanooxirane (N#CC1CO1) 121.1, O-H in water (O) 118.6; formed C-O in N#CO 117.6, C-H in ethylene oxide (C1CO1) 103.9; ΔH 239.7 - 221.5 = 18.2 kcal/mol

aminooxirane (NC1CO1) + hydrogen chloride (Cl) → NC1OC1Cl + hydrogen ([H][H]); broken C-H in aminooxirane (NC1CO1) 101.5, Cl-H in hydrogen chloride (Cl) 103.0; formed C-Cl in NC1OC1Cl 87.9, H-H in hydrogen ([H][H]) 104.1; ΔH 204.5 - 192.0 = 12.5 kcal/mol